Computed tautomers (gas phase, 298.15 K, ±0.018 to 0.04 eV)

{"tautomer_a": "C=CCCC(C)=[N+]([O-])O", "tautomer_b": "C=CCCC(C)[N+](=O)[O-]", "delta_h_a_to_b_ev": -0.516, "delta_g_a_to_b_ev": -0.520, "b_at_equilibrium": ">99"}
{"tautomer_a": "C=CN1CCOC(OC(=C)O)C1", "tautomer_b": "C=CN1CCOC(OC(C)=O)C1", "delta_h_a_to_b_ev": -1.104, "delta_g_a_to_b_ev": -1.134, "b_at_equilibrium": ">99"}
{"tautomer_a": "O=C(O)c1cccc(C(O)=CF)c1", "tautomer_b": "O=C(O)c1cccc(C(=O)CF)c1", "delta_h_a_to_b_ev": -0.331, "delta_g_a_to_b_ev": -0.345, "b_at_equilibrium": ">99"}
{"tautomer_a": "CC=C1C=CC(=O)C=C1", "tautomer_b": "C=Cc1ccc(O)cc1", "delta_h_a_to_b_ev": -0.356, "delta_g_a_to_b_ev": -0.345, "b_at_equilibrium": ">99"}
{"tautomer_a": "C=CC1=CCC(=O)C=C1", "tautomer_b": "C=Cc1ccc(O)cc1", "delta_h_a_to_b_ev": -0.738, "delta_g_a_to_b_ev": -0.717, "b_at_equilibrium": ">99"}
{"tautomer_a": "CN(CC1CC1)C(O)=C=[N+]([O-])O", "tautomer_b": "CN(CC1CC1)C(=O)C[N+](=O)[O-]", "delta_h_a_to_b_ev": -2.164, "delta_g_a_to_b_ev": -2.142, "b_at_equilibrium": ">99"}
{"tautomer_a": "CN(CC1CC1)C(O)=C[N+](=O)[O-]", "tautomer_b": "CN(CC1CC1)C(=O)C[N+](=O)[O-]", "delta_h_a_to_b_ev": -0.225, "delta_g_a_to_b_ev": -0.256, "b_at_equilibrium": ">99"}
{"tautomer_a": "CN(CC1CC1)C(=O)C=[N+]([O-])O", "tautomer_b": "CN(CC1CC1)C(=O)C[N+](=O)[O-]", "delta_h_a_to_b_ev": -0.191, "delta_g_a_to_b_ev": -0.211, "b_at_equilibrium": ">99"}
{"tautomer_a": "C=C(O)c1ncccc1C(C)(C)C", "tautomer_b": "CC(=O)c1ncccc1C(C)(C)C", "delta_h_a_to_b_ev": -0.594, "delta_g_a_to_b_ev": -0.611, "b_at_equilibrium": ">99"}
{"tautomer_a": "Cc1ccnc(C(CCO)S(=O)(=O)Nc2ncns2)c1CN=O", "tautomer_b": "Cc1ccnc(C(CCO)S(=O)(=O)Nc2ncns2)c1C=NO", "delta_h_a_to_b_ev": -0.856, "delta_g_a_to_b_ev": -0.788, "b_at_equilibrium": ">99"}
{"tautomer_a": "Cc1ccnc(C(CCO)S(=O)(=O)N=c2[nH]cns2)c1CN=O", "tautomer_b": "Cc1ccnc(C(CCO)S(=O)(=O)Nc2ncns2)c1C=NO", "delta_h_a_to_b_ev": -0.777, "delta_g_a_to_b_ev": -0.758, "b_at_equilibrium": ">99"}
{"tautomer_a": "Cc1ccnc(C(CCO)S(=O)(=O)N=c2nc[nH]s2)c1CN=O", "tautomer_b": "Cc1ccnc(C(CCO)S(=O)(=O)Nc2ncns2)c1C=NO", "delta_h_a_to_b_ev": -1.268, "delta_g_a_to_b_ev": -1.240, "b_at_equilibrium": ">99"}
{"tautomer_a": "Cc1ccnc(C(CCO)S(=O)(=O)N=c2nc[nH]s2)c1C=NO", "tautomer_b": "Cc1ccnc(C(CCO)S(=O)(=O)Nc2ncns2)c1C=NO", "delta_h_a_to_b_ev": -0.527, "delta_g_a_to_b_ev": -0.500, "b_at_equilibrium": ">99"}
{"tautomer_a": "C=C(O)OC1OC1SC", "tautomer_b": "CSC1OC1OC(C)=O", "delta_h_a_to_b_ev": -1.067, "delta_g_a_to_b_ev": -1.094, "b_at_equilibrium": ">99"}
{"tautomer_a": "CCc1c[nH]c2c1C=CC(=O)C2", "tautomer_b": "CCc1c[nH]c2cc(O)ccc12", "delta_h_a_to_b_ev": -0.495, "delta_g_a_to_b_ev": -0.473, "b_at_equilibrium": ">99"}
{"tautomer_a": "CCC1=CNC2=CC(=O)C=CC12", "tautomer_b": "CCc1c[nH]c2cc(O)ccc12", "delta_h_a_to_b_ev": -1.295, "delta_g_a_to_b_ev": -1.299, "b_at_equilibrium": ">99"}
{"tautomer_a": "CCC1=CN=C2CC(O)=CC=C12", "tautomer_b": "CCc1c[nH]c2cc(O)ccc12", "delta_h_a_to_b_ev": -1.313, "delta_g_a_to_b_ev": -1.297, "b_at_equilibrium": ">99"}
{"tautomer_a": "CCC1=CN=C2C=C(O)CC=C12", "tautomer_b": "CCc1c[nH]c2cc(O)ccc12", "delta_h_a_to_b_ev": -1.216, "delta_g_a_to_b_ev": -1.213, "b_at_equilibrium": ">99"}
{"tautomer_a": "C=C(O)C1CCN(C)C(=O)C1", "tautomer_b": "CC(=O)C1CCN(C)C(=O)C1", "delta_h_a_to_b_ev": -0.483, "delta_g_a_to_b_ev": -0.506, "b_at_equilibrium": ">99"}
{"tautomer_a": "CC(=O)C1C=C(O)N(C)CC1", "tautomer_b": "CC(=O)C1CCN(C)C(=O)C1", "delta_h_a_to_b_ev": -0.956, "delta_g_a_to_b_ev": -0.975, "b_at_equilibrium": ">99"}
{"tautomer_a": "CC(O)=C1CCN(C)C(=O)C1", "tautomer_b": "CC(=O)C1CCN(C)C(=O)C1", "delta_h_a_to_b_ev": -0.469, "delta_g_a_to_b_ev": -0.468, "b_at_equilibrium": ">99"}
{"tautomer_a": "C=C(O)C1C=C(O)N(C)CC1", "tautomer_b": "CC(=O)C1CCN(C)C(=O)C1", "delta_h_a_to_b_ev": -1.464, "delta_g_a_to_b_ev": -1.516, "b_at_equilibrium": ">99"}
{"tautomer_a": "CCN1CCN(N=C(C)O)CC1", "tautomer_b": "CCN1CCN(NC(C)=O)CC1", "delta_h_a_to_b_ev": -0.265, "delta_g_a_to_b_ev": -0.302, "b_at_equilibrium": ">99"}
{"tautomer_a": "C=C(O)NN1CCN(CC)CC1", "tautomer_b": "CCN1CCN(NC(C)=O)CC1", "delta_h_a_to_b_ev": -0.921, "delta_g_a_to_b_ev": -0.961, "b_at_equilibrium": ">99"}
{"tautomer_a": "COCC1CC1=CC=C(C)O", "tautomer_b": "COCC1CC1C=CC(C)=O", "delta_h_a_to_b_ev": -0.827, "delta_g_a_to_b_ev": -0.823, "b_at_equilibrium": ">99"}
{"tautomer_a": "C=C(O)C=CC1CC1COC", "tautomer_b": "COCC1CC1C=CC(C)=O", "delta_h_a_to_b_ev": -0.526, "delta_g_a_to_b_ev": -0.549, "b_at_equilibrium": ">99"}
{"tautomer_a": "C=C(O)CC=C1CC1COC", "tautomer_b": "COCC1CC1C=CC(C)=O", "delta_h_a_to_b_ev": -1.073, "delta_g_a_to_b_ev": -1.077, "b_at_equilibrium": ">99"}
{"tautomer_a": "COCC1CC1=CCC(C)=O", "tautomer_b": "COCC1CC1C=CC(C)=O", "delta_h_a_to_b_ev": -0.547, "delta_g_a_to_b_ev": -0.526, "b_at_equilibrium": ">99"}